# Conformers (calculated, gas phase, atoms numbered as in the SMILES, hydrogens last, ±0.1 kcal/mol)

## O=Cc1ccc(S(=O)(=O)Nc2cc3c(cn2)CCC3)cn1

conformer	shape	relative energy (kcal/mol)
1	O1-C2-C3-C4 1°; C5-C6-S7-O8 159°; C6-S7-N10-C11 -54°; S7-N10-C11-C12 -55°	0.00
2	O1-C2-C3-C4 0°; C5-C6-S7-O8 -23°; C6-S7-N10-C11 55°; S7-N10-C11-C12 52°	0.01
3	O1-C2-C3-C4 -1°; C5-C6-S7-O8 -28°; C6-S7-N10-C11 53°; S7-N10-C11-C12 51°	0.05
4	O1-C2-C3-C4 -2°; C5-C6-S7-O8 -25°; C6-S7-N10-C11 -56°; S7-N10-C11-C12 -57°	0.16
5	O1-C2-C3-C4 -1°; C5-C6-S7-O8 -157°; C6-S7-N10-C11 -55°; S7-N10-C11-C12 -56°	0.16

## O=Cc1ccc(S(=O)(=O)c2conn2)c(/C=N\O)c1

conformer	shape	relative energy (kcal/mol)
1	O1-C2-C3-C4 -180°; C5-C6-S7-O8 139°; C6-S7-C10-C11 -112°; C6-C15-C16-N17 -104°; C16-N17-O18-H25 -179°	0.00
2	O1-C2-C3-C4 0°; C5-C6-S7-O8 -8°; C6-S7-C10-C11 -109°; C6-C15-C16-N17 134°; C16-N17-O18-H25 -175°	1.58
3	O1-C2-C3-C4 -1°; C5-C6-S7-O8 -149°; C6-S7-C10-C11 -116°; C6-C15-C16-N17 -137°; C16-N17-O18-H25 176°	1.62

## O=Cc1ccc2[nH]ccc2n1

conformer	shape	relative energy (kcal/mol)
1	O1-C2-C3-C4 0°	0.00
2	O1-C2-C3-C4 -180°	4.66

## O=Cc1ccc2[nH]cnc2c1/N=N/[C@H]1CS[C@H]2CCCC[C@H]12

conformer	shape	relative energy (kcal/mol)
1	O1-C2-C3-C4 3°; C10-C11-N12-N13 -53°; N12-N13-C14-C15 123°; S16 on C17 equatorial; C14 on C22 equatorial	0.00
2	O1-C2-C3-C4 -3°; C10-C11-N12-N13 51°; N12-N13-C14-C15 126°; S16 on C17 equatorial; C14 on C22 equatorial	0.51
3	O1-C2-C3-C4 173°; C10-C11-N12-N13 -75°; N12-N13-C14-C15 120°; S16 on C17 equatorial; C14 on C22 equatorial	1.89
4	O1-C2-C3-C4 -171°; C10-C11-N12-N13 69°; N12-N13-C14-C15 121°; S16 on C17 equatorial; C14 on C22 equatorial	2.05
5	O1-C2-C3-C4 -15°; C10-C11-N12-N13 133°; N12-N13-C14-C15 -105°; S16 on C17 equatorial; C14 on C22 equatorial	2.50

## O=Cc1ccc2[nH]cnc2c1/N=N/[C@H]1CS[C@H]2CCCC[C@@H]12

conformer	shape	relative energy (kcal/mol)
1	O1-C2-C3-C4 3°; C10-C11-N12-N13 -48°; N12-N13-C14-C15 125°; S16 on C17 axial; C14 on C22 equatorial	0.00
2	O1-C2-C3-C4 -17°; C10-C11-N12-N13 132°; N12-N13-C14-C15 111°; S16 on C17 axial; C14 on C22 equatorial	1.03
3	O1-C2-C3-C4 19°; C10-C11-N12-N13 -135°; N12-N13-C14-C15 123°; S16 on C17 axial; C14 on C22 equatorial	1.25
4	O1-C2-C3-C4 -176°; C10-C11-N12-N13 86°; N12-N13-C14-C15 137°; S16 on C17 axial; C14 on C22 equatorial	2.20

## O=Cc1ccc2[nH]cnc2c1/N=N/[C@H]1CS[C@@H]2CCCC[C@H]21

conformer	shape	relative energy (kcal/mol)
1	O1-C2-C3-C4 3°; C10-C11-N12-N13 -45°; N12-N13-C14-C15 131°; S16 on C17 equatorial; C14 on C22 equatorial	0.00
2	O1-C2-C3-C4 -3°; C10-C11-N12-N13 52°; N12-N13-C14-C15 1°; S16 on C17 equatorial; C14 on C22 equatorial	0.78
3	O1-C2-C3-C4 -4°; C10-C11-N12-N13 57°; N12-N13-C14-C15 129°; S16 on C17 equatorial; C14 on C22 equatorial	0.99
4	O1-C2-C3-C4 23°; C10-C11-N12-N13 -142°; N12-N13-C14-C15 86°; S16 on C17 equatorial; C14 on C22 equatorial	1.88